Conformers (computed, gas phase, atoms numbered as in the SMILES, hydrogens last, from a machine-learned potential, ±0.1 kcal/mol):

C=C[C@H](CC)C[C@@H](C=C)C1CC1

| conformer | shape | ΔE (kcal/mol) |
| --- | --- | --- |
| 1 | C1-C2-C3-C4 -121°; C2-C3-C4-C5 60°; C2-C3-C6-C7 -175°; C3-C6-C7-C8 59°; C6-C7-C8-C9 -121° | 0.00 |
| 2 | C1-C2-C3-C4 -120°; C2-C3-C4-C5 61°; C2-C3-C6-C7 -172°; C3-C6-C7-C8 67°; C6-C7-C8-C9 13° | 1.16 |
| 3 | C1-C2-C3-C4 -113°; C2-C3-C4-C5 175°; C2-C3-C6-C7 -55°; C3-C6-C7-C8 176°; C6-C7-C8-C9 -122° | 1.39 |
| 4 | C1-C2-C3-C4 -120°; C2-C3-C4-C5 60°; C2-C3-C6-C7 -176°; C3-C6-C7-C8 54°; C6-C7-C8-C9 -122° | 1.77 |
| 5 | C1-C2-C3-C4 -111°; C2-C3-C4-C5 66°; C2-C3-C6-C7 -55°; C3-C6-C7-C8 91°; C6-C7-C8-C9 -123° | 1.89 |

CC[C@H]1O[C@@H]1Cl

| conformer | shape | ΔE (kcal/mol) |
| --- | --- | --- |
| 1 | C1-C2-C3-O4 74° | 0.00 |
| 2 | C1-C2-C3-O4 -164° | 0.25 |